Computed forces (eV/Å, ±0.009) and positions (Å), a distorted molecule. Atoms in the order of the SMILES, hydrogens last

C#CCC/C(O)=C/COC

Energy above the relaxed shape: 9.699 eV

atom Fx Fy Fz x y z
C1 4.223 -9.233 -3.768 -2.035 1.638 -1.485
C2 -2.829 5.984 1.810 -1.497 0.515 -1.952
C3 -0.358 1.662 3.169 -0.815 -0.750 -2.503
C4 -3.720 4.810 -2.941 -0.684 -1.696 -1.050
C5 -19.199 -3.510 1.348 0.294 -0.884 -0.130
O6 21.004 1.618 -3.072 1.288 -1.174 -0.571
C7 2.954 2.157 6.295 -0.232 -0.856 1.044
C8 -9.177 12.736 -6.611 0.840 -0.448 2.160
O9 2.677 -9.843 1.888 1.779 0.603 1.600
C10 5.227 10.080 3.449 1.126 1.577 1.168
H11 -0.761 1.974 0.807 -2.318 2.550 -1.143
H12 -1.227 -1.048 -0.507 0.229 -0.362 -2.715
H13 0.988 0.111 0.538 -1.450 -1.163 -3.319
H14 1.177 -0.102 0.092 -1.761 -1.752 -0.742
H15 1.299 -2.318 -0.011 -0.351 -2.577 -1.456
H16 -1.086 -2.367 -2.299 1.973 -0.537 0.119
H17 -0.782 0.167 -0.490 -1.220 -0.964 1.405
H18 6.672 -9.474 7.393 1.193 -1.033 2.707
H19 1.193 -1.529 -1.924 0.217 0.238 2.992
H20 -5.304 -0.639 -6.000 0.591 1.712 0.408
H21 -1.224 -1.558 0.272 1.992 2.378 0.811
H22 -1.750 0.318 0.561 0.923 2.234 1.998